Acidities (calculated, gas phase, 298.15 K, machine-learned potential, ±0.02 eV)

O=C1CC(=O)N(CF)C(=O)N1:

ion formed,atom,deprotonation enthalpy (eV)
O=c1[cH-]c(=O)n(CF)c(=O)[nH]1,C,13.929
O=C1CC(=O)N(CF)C(=O)[N-]1,N,14.345

O=C1CC(=O)N(CO)C(=O)N1:

ion formed,atom,deprotonation enthalpy (eV)
O=c1[cH-]c(=O)n(CO)c(=O)[nH]1,C,13.920
O=C1CC(=O)N(CO)C(=O)[N-]1,N,14.302

O=C1CC(=O)N(Cc2ccccc2)C(=O)N1:

ion formed,atom,deprotonation enthalpy (eV)
O=c1[cH-]c(=O)n(Cc2ccccc2)c(=O)[nH]1,C,14.080
O=C1CC(=O)N(Cc2ccccc2)C(=O)[N-]1,N,14.468

O=C1CC(=O)N(O)C(=O)N1:

ion formed,atom,deprotonation enthalpy (eV)
O=c1[cH-]c(=O)n(O)c(=O)[nH]1,C,13.852
O=C1CC(=O)N(O)C(=O)[N-]1,N,14.154
O=C1CC(=O)N([O-])C(=O)N1,O,14.792

O=C1CC(=O)N(Oc2ccccc2)C(=O)N1:

ion formed,atom,deprotonation enthalpy (eV)
O=c1[cH-]c(=O)n(Oc2ccccc2)c(=O)[nH]1,C,13.909
O=C1CC(=O)N(Oc2ccccc2)C(=O)[N-]1,N,14.247

O=C1CC(=O)N(S)C(=O)N1:

ion formed,atom,deprotonation enthalpy (eV)
O=c1[cH-]c(=O)n(S)c(=O)[nH]1,C,13.905
O=C1CC(=O)N(S)C(=O)[N-]1,N,14.270
O=C1CC(=O)N([S-])C(=O)N1,S,14.362

O=C1CC(=O)N([N+](=O)[O-])C(=O)N1:

ion formed,atom,deprotonation enthalpy (eV)
O=c1[cH-]c(=O)n([N+](=O)[O-])c(=O)[nH]1,C,13.587
O=C1CC(=O)N([N+](=O)[O-])C(=O)[N-]1,N,13.904

O=C1CC(=O)N([SiH3])C(=O)N1:

ion formed,atom,deprotonation enthalpy (eV)
O=c1[cH-]c(=O)n([SiH3])c(=O)[nH]1,C,13.932
O=C1CC(=O)N([SiH3])C(=O)[N-]1,N,14.320

O=C1CC(=O)N(c2ccc([N+](=O)[O-])cc2)C(=O)N1:

ion formed,atom,deprotonation enthalpy (eV)
O=c1[cH-]c(=O)n(-c2ccc([N+](=O)[O-])cc2)c(=O)[nH]1,C,13.699
O=C1CC(=O)N(c2ccc([N+](=O)[O-])cc2)C(=O)[N-]1,N,14.092

O=C1CC(=O)N(c2cccs2)C(=O)N1:

ion formed,atom,deprotonation enthalpy (eV)
O=c1[cH-]c(=O)n(-c2cccs2)c(=O)[nH]1,C,13.992
O=C1CC(=O)N(c2cccs2)C(=O)[N-]1,N,14.322

O=C1CC(=O)N(c2ccncc2)C(=O)N1:

ion formed,atom,deprotonation enthalpy (eV)
O=c1[cH-]c(=O)n(-c2ccncc2)c(=O)[nH]1,C,13.853
O=C1CC(=O)N(c2ccncc2)C(=O)[N-]1,N,14.236

O=C1CC(=O)NC(=O)N1:

ion formed,atom,deprotonation enthalpy (eV)
O=c1[cH-]c(=O)[nH]c(=O)[nH]1,C,14.103
O=C1CC(=O)NC(=O)[N-]1,N,14.475